Conformers of NCC=C=CCc1ccc(N)cc1, computed (gas phase, atoms numbered as in the SMILES, hydrogens last, ±0.4 kJ/mol)

conformer,shape,ΔE (kJ/mol)
1,H14-N1-C2-C3 63°; N1-C2-C3-C4 110°; C4-C5-C6-C7 11°; C5-C6-C7-C8 84°; C9-C10-N11-H24 -157°,0.00
2,H14-N1-C2-C3 -62°; N1-C2-C3-C4 -116°; C4-C5-C6-C7 -120°; C5-C6-C7-C8 -119°; C9-C10-N11-H24 -155°,8.39
3,H14-N1-C2-C3 177°; N1-C2-C3-C4 123°; C4-C5-C6-C7 115°; C5-C6-C7-C8 111°; C9-C10-N11-H24 155°,8.67
4,H14-N1-C2-C3 -176°; N1-C2-C3-C4 -123°; C4-C5-C6-C7 -115°; C5-C6-C7-C8 65°; C9-C10-N11-H24 -156°,8.80
5,H14-N1-C2-C3 177°; N1-C2-C3-C4 124°; C4-C5-C6-C7 118°; C5-C6-C7-C8 -71°; C9-C10-N11-H24 27°,8.90